# Computed bonds broken and formed (gas phase, 298.15 K, bond dissociation enthalpies in kcal/mol, ±0.5 kcal/mol)

CC(=O)Nc1ccc(S)nn1 + C -> CS + CC(=O)Nc1cccnn1: ΔH 6.9 kcal/mol
  broken: S-C in CC(=O)Nc1ccc(S)nn1 86.6, C-H in C 104.7
  formed: S-C in CS 74.4, C-H in CC(=O)Nc1cccnn1 110.0